Enthalpies of isomers of C11H14O2 (computed, isolated molecules, 298.15 K, from a machine-learned potential, ±1 kJ/mol)

isomer	ΔH relative to the lowest isomer listed (kJ/mol)
C=CO[C@@H](/C=C\CC)c1ccco1	4
C=CO[C@@H](/C=C/CC)c1ccco1	0